# Computed electron affinities of radicals (isolated molecules, 298.15 K, from a machine-learned potential, ±1.9 kJ/mol)

radical: anion, electron affinity (kJ/mol)
NCN1C=C[N]C=C1: NCN1C=C[N-]C=C1, 73
[NH]CN1C=CNC=C1: [NH-]CN1C=CNC=C1, 134
CC1C[CH]C(=O)CC1: CC1C[CH-]C(=O)CC1, 153
C[C](Cl)C(N)=O: C[C-](Cl)C(N)=O, 153
C=CC=CC[CH]C#N: C=CC=CC[CH-]C#N, 157
NC[CH]C(=O)NCCl: NC[CH-]C(=O)NCCl, 194
N#Cc1ncccc1[NH]: N#Cc1ncccc1[NH-], 257
[C]#CC(C)CCC1CC1: [C-]#CC(C)CCC1CC1, 289
[C]#CCCCC#C: [C-]#CCCCC#C, 292
CC(Cl)C([NH])=O: CC(Cl)C([NH-])=O, 308
NCCC(=O)[N]CCl: NCCC(=O)[N-]CCl, 327